**Bond strengths, calculated (isolated molecules, 298.15 K, from a machine-learned potential, ±0.5 kcal/mol)**

COCN=CCC(C)C:

bond	radicals formed	bond dissociation enthalpy (kcal/mol)
C-N	[CH2]OC + CC(C)CC=[N]	73.8
C-O	methoxy radical, C[O] + [CH2]N=CCC(C)C	76.8
C-C	[CH2]C=NCOC + isopropyl radical, C[CH]C	76.9
C-H	CO[CH]N=CCC(C)C + hydrogen atom, [H]	80.1
C-O	methyl radical, [CH3] + CC(C)CC=NC[O]	82.5
C-H	COCN=C[CH]C(C)C + hydrogen atom, [H]	87.8
C-C	C[CH]CC=NCOC + methyl radical, [CH3]	89.1
C-C	[CH]=NCOC + [CH2]C(C)C	91.0
C-H	[CH2]OCN=CCC(C)C + hydrogen atom, [H]	96.5
C-H	COCN=[C]CC(C)C + hydrogen atom, [H]	97.0
C-H	COCN=CC[C](C)C + hydrogen atom, [H]	97.1
C-H	[CH2]C(C)CC=NCOC + hydrogen atom, [H]	101.8

Nc1cc(C(=O)O)on1:

bond	radicals formed	bond dissociation enthalpy (kcal/mol)
N-H	[NH]c1cc(C(=O)O)on1 + hydrogen atom, [H]	95.7
C-C	Nc1c[c]on1 + O=[C]O	108.2
C-O	Nc1cc([C]=O)on1 + hydroxyl radical, [OH]	109.6
C-N	amino radical, [NH2] + O=C(O)c1c[c]no1	111.1
O-H	Nc1cc(C([O])=O)on1 + hydrogen atom, [H]	111.4
C-H	Nc1[c]c(C(=O)O)on1 + hydrogen atom, [H]	122.2